Distorted molecules, calculated positions (bohr) and forces (hartree/bohr, ±0.00018). Atoms in the order of the SMILES, hydrogens last

# O=C(Cl)CC(=O)[N+](=O)[O-]

Energy above the relaxed shape: 0.0110 hartree

atom  x (bohr)  y (bohr)  z (bohr)  Fx (hartree/bohr)  Fy (hartree/bohr)  Fz (hartree/bohr)
O1    -2.899    0.725     2.252     0.0313             -0.0298            -0.0086
C2    -1.368    -0.981    2.160     -0.0448            0.0327             0.0370
Cl3   -0.995    -2.978    4.847     0.0024             0.0028             -0.0084
C4    0.179     -1.735    -0.009    -0.0262            -0.0173            -0.0225
C5    0.006     0.249     -1.982    -0.0283            0.0191             -0.0842
O6    -0.962    0.173     -4.104    0.0312             -0.0039            0.0728
N7    1.272     2.814     -1.258    0.0112             -0.0386            0.0356
O8    0.995     4.582     -2.596    -0.0036            0.0214             -0.0158
O9    2.536     2.650     0.718     -0.0073            0.0072             -0.0140
H10   2.048     -2.097    0.578     0.0218             -0.0055            0.0040
H11   -0.751    -3.474    -0.775    0.0124             0.0120             0.0041

Bond to hydrogen, length, relaxed length, force on H away from its neighbour:
C4–H10 1.992 2.054 0.0226
C4–H11 2.116 2.058 -0.0168

# C#CCC[C@](N)(S)C#N

Energy above the relaxed shape: 0.0101 hartree

atom  x (bohr)  y (bohr)  z (bohr)  Fx (hartree/bohr)  Fy (hartree/bohr)  Fz (hartree/bohr)
C1    -0.734    6.524     2.635     0.0001             -0.0005            0.0007
C2    -1.024    4.327     2.105     0.0013             0.0221             -0.0053
C3    -1.324    1.788     1.250     0.0076             -0.0539            0.0728
C4    0.740     0.852     -0.439    0.0059             0.0059             -0.0186
C5    0.548     -1.952    -1.147    -0.0020            0.0001             0.0015
N6    0.799     -3.499    1.088     -0.0003            0.0000             -0.0001
S7    2.999     -2.448    -3.590    0.0001             0.0007             -0.0002
C8    -1.923    -2.494    -2.298    0.0000             0.0002             0.0001
N9    -3.870    -2.930    -3.191    0.0000             0.0000             0.0000
H10   -0.503    8.458     3.114     0.0001             -0.0002            0.0011
H11   -1.234    0.497     3.107     -0.0029            0.0252             -0.0365
H12   -3.174    1.384     0.572     -0.0146            0.0021             -0.0130
H13   2.603     1.152     0.393     -0.0012            0.0008             0.0015
H14   0.635     1.987     -2.153    0.0056             -0.0023            -0.0045
H15   0.502     -5.344    0.686     0.0001             0.0001             0.0000
H16   2.577     -3.329    1.773     0.0002             0.0000             0.0002
H17   2.381     -4.852    -4.073    0.0000             -0.0001            0.0003

Bond to hydrogen, length, relaxed length, force on H away from its neighbour:
C1–H10 2.006 2.006 0.0001
C3–H11 2.263 2.058 -0.0444
C3–H12 2.011 2.063 0.0174
C4–H13 2.062 2.062 -0.0004
C4–H14 2.058 2.058 0.0022
N6–H15 1.912 1.912 -0.0001
N6–H16 1.913 1.913 0.0003
S7–H17 2.529 2.529 0.0000

# CO/C(CF)=N\CC(C)(C)C

Energy above the relaxed shape: 0.0599 hartree

atom  x (bohr)  y (bohr)  z (bohr)  Fx (hartree/bohr)  Fy (hartree/bohr)  Fz (hartree/bohr)
C1    -0.811    -3.170    6.400     0.0007             -0.0005            0.0038
O2    -0.659    -2.377    3.826     0.0104             0.0163             -0.0175
C3    1.062     -0.600    3.159     0.0040             0.0432             -0.0974
C4    2.961     0.303     5.063     -0.0030            0.0019             -0.0098
F5    4.481     -1.682    5.871     0.0000             -0.0004            -0.0002
N6    1.109     0.531     0.523     0.0413             -0.0501            0.2013
C7    -0.821    -0.508    -0.814    -0.0351            -0.0066            -0.0559
C8    -0.626    0.884     -3.336    -0.0167            -0.0063            -0.0169
C9    -2.715    -0.107    -5.059    0.0010             0.0022             -0.0042
C10   -0.976    3.714     -2.919    0.0002             0.0009             -0.0001
C11   1.947     0.379     -4.533    0.0005             -0.0006            -0.0005
H12   -2.325    -4.548    6.456     -0.0002            0.0000             -0.0007
H13   -1.295    -1.593    7.632     0.0001             0.0003             -0.0009
H14   0.947     -4.031    7.020     0.0000             0.0003             -0.0008
H15   2.058     1.105     6.732     -0.0001            -0.0003            -0.0005
H16   4.142     1.707     4.149     0.0003             0.0008             -0.0001
H17   -0.612    -2.543    -1.131    0.0006             -0.0018            0.0005
H18   -2.705    -0.229    -0.006    -0.0008            0.0009             0.0027
H19   -2.508    -2.133    -5.385    0.0002             0.0000             0.0001
H20   -2.654    0.840     -6.890    -0.0009            -0.0005            -0.0007
H21   -4.575    0.224     -4.234    -0.0002            0.0002             0.0003
H22   0.467     4.443     -1.645    -0.0007            0.0003             -0.0011
H23   -0.842    4.729     -4.709    -0.0003            -0.0004            -0.0002
H24   -2.825    4.110     -2.096    -0.0004            0.0000             0.0001
H25   2.205     -1.639    -4.885    -0.0001            0.0002             0.0000
H26   2.114     1.368     -6.333    -0.0005            0.0000             -0.0003
H27   3.461     1.013     -3.292    -0.0002            0.0000             -0.0012

Bond to hydrogen, length, relaxed length, force on H away from its neighbour:
C1–H12 2.048 2.048 0.0001
C1–H13 2.059 2.059 -0.0003
C1–H14 2.053 2.053 -0.0004
C4–H15 2.060 2.060 -0.0005
C4–H16 2.050 2.050 0.0008
C7–H17 2.070 2.070 0.0018
C7–H18 2.069 2.069 0.0019
C9–H19 2.062 2.062 0.0000
C9–H20 2.062 2.062 0.0004
C9–H21 2.062 2.062 0.0003
C10–H22 2.058 2.058 -0.0011
C10–H23 2.062 2.062 0.0000
C10–H24 2.062 2.062 0.0004
C11–H25 2.065 2.065 -0.0002
C11–H26 2.061 2.061 0.0002
C11–H27 2.058 2.058 -0.0009

# C#C[C@H](C=O)/C=C/CF

Energy above the relaxed shape: 0.1899 hartree

atom  x (bohr)  y (bohr)  z (bohr)  Fx (hartree/bohr)  Fy (hartree/bohr)  Fz (hartree/bohr)
C1    -2.805    3.153     3.467     0.1335             -0.1426            -0.0563
C2    -1.190    1.411     2.710     -0.2018            0.2049             0.0762
C3    0.499     -0.333    2.235     0.0975             -0.0735            0.0529
C4    3.131     1.033     2.808     0.0683             -0.2286            0.0880
O5    5.074     -0.328    3.889     -0.1122            0.0759             -0.0547
C6    0.485     -1.373    -0.474    0.0594             0.0040             0.1962
C7    -0.951    -0.450    -1.964    -0.0869            0.0399             -0.1305
C8    -0.765    -1.425    -4.552    -0.0912            -0.0522            -0.0305
F9    1.042     -3.224    -5.189    -0.0032            0.0063             0.0260
H10   -4.132    4.513     3.585     -0.0353            0.0369             0.0063
H11   0.305     -1.780    4.059     0.0108             0.0210             -0.0548
H12   3.629     2.628     2.139     0.0236             0.1236             -0.0474
H13   1.895     -2.501    -0.257    0.0847             -0.0849            -0.0313
H14   -2.330    0.868     -1.236    -0.0065            0.0050             -0.0173
H15   -0.491    -0.035    -5.885    -0.0006            0.0355             -0.0295
H16   -2.910    -2.458    -4.987    0.0599             0.0288             0.0067

Bond to hydrogen, length, relaxed length, force on H away from its neighbour:
C1–H10 1.904 2.006 0.0514
C3–H11 2.336 2.062 -0.0567
C4–H12 1.800 2.086 0.1337
C6–H13 1.819 2.046 0.1146
C7–H14 2.042 2.048 0.0014
C8–H15 1.945 2.062 0.0455
C8–H16 2.420 2.063 -0.0666

# C=C/C=C(\C(=O)NC(C)=O)S(C)(=O)=O

Energy above the relaxed shape: 0.0144 hartree

atom  x (bohr)  y (bohr)  z (bohr)  Fx (hartree/bohr)  Fy (hartree/bohr)  Fz (hartree/bohr)
C1    5.347     4.298     -2.350    -0.0334            -0.0164            0.0348
C2    3.450     2.904     -1.209    0.0349             0.0208             -0.0208
C3    2.279     0.733     -2.433    0.0443             0.0420             -0.0204
C4    0.471     -0.597    -1.492    -0.0487            -0.0631            0.0101
C5    -0.804    -0.418    1.030     0.0070             0.0315             -0.0286
O6    -0.730    -2.077    2.556     -0.0013            -0.0208            0.0200
N7    -1.977    1.874     1.285     -0.0140            0.0001             0.0402
C8    -3.324    2.853     3.463     0.0031             -0.0060            -0.0305
C9    -3.589    1.156     5.706     0.0193             0.0084             0.0030
O10   -4.223    4.934     3.200     0.0024             -0.0039            0.0092
S11   -0.778    -3.189    -3.408    -0.0042            0.0417             -0.0042
C12   0.160     -5.880    -1.903    0.0328             -0.0291            0.0228
O13   -3.478    -2.968    -3.228    0.0043             -0.0035            -0.0011
O14   0.466     -3.032    -5.816    -0.0026            -0.0043            0.0034
H15   6.175     5.852     -1.246    -0.0020            -0.0085            -0.0134
H16   5.957     3.823     -4.226    0.0049             0.0026             -0.0040
H17   2.900     3.427     0.681     -0.0031            -0.0011            0.0027
H18   2.978     0.248     -4.305    -0.0009            -0.0007            0.0017
H19   -2.004    3.089     -0.151    0.0017             0.0047             -0.0109
H20   -4.535    -0.571    5.154     -0.0016            -0.0026            0.0007
H21   -4.633    2.227     7.102     -0.0012            -0.0029            0.0033
H22   -1.667    0.641     6.398     -0.0163            0.0025             -0.0034
H23   -0.491    -5.954    0.082     0.0020             0.0042             -0.0133
H24   -0.584    -7.458    -2.971    -0.0058            -0.0020            -0.0027
H25   2.278     -6.062    -1.977    -0.0215            0.0065             0.0015

Bond to hydrogen, length, relaxed length, force on H away from its neighbour:
C1–H15 2.078 2.040 -0.0143
C1–H16 2.029 2.044 0.0046
C2–H17 2.037 2.045 0.0031
C3–H18 2.056 2.051 -0.0017
N7–H19 1.881 1.908 0.0113
C9–H20 2.045 2.054 0.0027
C9–H21 2.046 2.051 0.0013
C9–H22 2.107 2.055 -0.0166
C12–H23 2.090 2.051 -0.0134
C12–H24 2.046 2.056 0.0051
C12–H25 2.127 2.053 -0.0220

# C[Si](C)(C)[C@@H]1[C@H]2CCC[C@H]21

Energy above the relaxed shape: 0.0186 hartree

atom  x (bohr)  y (bohr)  z (bohr)  Fx (hartree/bohr)  Fy (hartree/bohr)  Fz (hartree/bohr)
C1    5.248     -1.782    -0.620    0.0105             0.0364             0.0291
Si2   2.186     -1.956    1.192     -0.0128            0.0002             -0.0496
C3    2.452     -0.626    4.313     0.0196             0.0032             0.0255
C4    1.155     -5.326    1.221     -0.0139            0.0040             0.0402
C5    -0.244    -0.099    -0.694    0.0097             -0.0037            -0.0012
C6    -0.482    2.745     -0.346    -0.0117            -0.0124            0.0090
C7    -1.608    4.285     -2.496    0.0104             -0.0067            0.0110
C8    -3.955    2.843     -3.367    0.0439             -0.0575            0.0190
C9    -4.908    1.382     -0.920    0.0245             0.0029             -0.0403
C10   -2.558    0.937     0.575     0.0155             0.0106             0.0126
H11   5.972     0.258     -0.662    -0.0124            -0.0259            -0.0035
H12   5.093     -2.488    -2.506    0.0012             -0.0055            -0.0105
H13   6.690     -2.775    0.483     0.0004             -0.0047            -0.0068
H14   3.080     1.363     4.233     -0.0036            -0.0089            0.0036
H15   0.708     -0.793    5.372     -0.0046            0.0036             0.0018
H16   3.876     -1.742    5.389     -0.0063            0.0097             -0.0052
H17   -0.776    -5.481    2.133     0.0219             0.0002             -0.0071
H18   0.977     -6.099    -0.612    0.0012             -0.0081            -0.0211
H19   2.525     -6.449    2.335     -0.0090            0.0017             -0.0058
H20   -0.524    -0.703    -2.641    0.0011             -0.0028            0.0017
H21   0.756     3.600     1.057     -0.0036            0.0026             -0.0057
H22   -2.089    6.120     -1.765    -0.0054            0.0096             0.0041
H23   -0.219    4.604     -3.956    0.0016             -0.0003            -0.0098
H24   -5.258    4.014     -4.196    -0.0353            0.0250             -0.0189
H25   -3.327    1.378     -4.770    -0.0092            0.0150             0.0091
H26   -5.869    -0.349    -1.432    -0.0062            -0.0014            0.0004
H27   -6.087    2.654     0.023     -0.0241            0.0143             0.0206
H28   -2.699    0.646     2.601     -0.0033            -0.0011            -0.0022

Bond to hydrogen, length, relaxed length, force on H away from its neighbour:
C1–H11 2.165 2.062 -0.0285
C1–H12 2.020 2.062 0.0116
C1–H13 2.069 2.061 -0.0011
C3–H14 2.087 2.061 -0.0097
C3–H15 2.047 2.060 0.0046
C3–H16 2.105 2.064 -0.0121
C4–H17 2.141 2.061 -0.0228
C4–H18 1.997 2.062 0.0224
C4–H19 2.093 2.061 -0.0099
C5–H20 2.058 2.054 -0.0009
C6–H21 2.057 2.044 -0.0050
C7–H22 2.033 2.064 0.0114
C7–H23 2.040 2.062 0.0081
C8–H24 1.938 2.057 0.0469
C8–H25 2.123 2.056 -0.0191
C9–H26 2.045 2.060 0.0040
C9–H27 1.974 2.065 0.0334
C10–H28 2.052 2.044 -0.0018